# Bonds broken and formed, calculated (isolated molecules, 298.15 K, bond dissociation enthalpies in kcal/mol, from a machine-learned potential, ±0.6 kcal/mol)

COCC=CC(=O)OCC(=O)OC + S -> CS + COCC=CC(=O)OCC(=O)O
Broken: C-O in COCC=CC(=O)OCC(=O)OC 88.6, S-H in S 90.9
Formed: C-S in CS 74.4, O-H in COCC=CC(=O)OCC(=O)O 111.0
ΔH = 179.5 - 185.4 = -5.9 kcal/mol

COCC=CC(=O)OCOC + [H][H] -> CO + CC=CC(=O)OCOC
Broken: O-C in COCC=CC(=O)OCOC 68.5, H-H in [H][H] 104.1
Formed: O-H in CO 104.7, C-H in CC=CC(=O)OCOC 84.9
ΔH = 172.6 - 189.6 = -17.0 kcal/mol

COCCOC(=O)C=Cc1ccc(F)cc1 + [H][H] -> O=CC=Cc1ccc(F)cc1 + COCCO
Broken: C-O in COCCOC(=O)C=Cc1ccc(F)cc1 99.3, H-H in [H][H] 104.1
Formed: C-H in O=CC=Cc1ccc(F)cc1 90.5, O-H in COCCO 106.9
ΔH = 203.4 - 197.4 = 6.0 kcal/mol